**Enthalpies of homolysis, computed (isolated molecules, 298.15 K, ±2 kJ/mol)**

**C#CCC(C)OC(=O)CS(C)=O**

bond  radicals formed                  enthalpy of homolysis (kJ/mol)
C-H   [C]#CCC(C)OC(=O)CS(C)=O + [H]    557.4
C-C   [C]#C + [CH2]C(C)OC(=O)CS(C)=O   529.6
C-H   C#CCC([CH2])OC(=O)CS(C)=O + [H]  431.9
C-H   C#CCC(C)OC(=O)CS([CH2])=O + [H]  430.6
C-O   C#CCC(C)[O] + CS(=O)C[C]=O       426.7
C-H   C#CC[C](C)OC(=O)CS(C)=O + [H]    420.6
C-H   C#CCC(C)OC(=O)[CH]S(C)=O + [H]   402.6
C-O   C#CC[CH]C + CS(=O)CC([O])=O      394.1
C-C   C#CC[CH]OC(=O)CS(C)=O + [CH3]    387.1
C-C   C#CCC(C)O[C]=O + [CH2]S(C)=O     385.7
C-H   C#C[CH]C(C)OC(=O)CS(C)=O + [H]   378.6
C-C   C#C[CH2] + C[CH]OC(=O)CS(C)=O    331.3
C-S   C#CCC(C)OC(=O)C[S]=O + [CH3]     235.0
C-S   C#CCC(C)OC([CH2])=O + C[S]=O     206.3

**C#CCC(C)OC(=O)CSC**

bond  radicals formed              enthalpy of homolysis (kJ/mol)
C-H   [C]#CCC(C)OC(=O)CSC + [H]    556.5
C-C   [C]#C + [CH2]C(C)OC(=O)CSC   526.9
C-H   C#CCC([CH2])OC(=O)CSC + [H]  432.5
C-O   C#CCC(C)[O] + CSC[C]=O       419.7
C-H   C#CC[C](C)OC(=O)CSC + [H]    418.7
C-H   C#CCC(C)OC(=O)CS[CH2] + [H]  396.0
C-C   C#CC[CH]OC(=O)CSC + [CH3]    382.9
C-H   C#C[CH]C(C)OC(=O)CSC + [H]   377.7
C-O   C#CC[CH]C + CSCC([O])=O      370.9
C-H   C#CCC(C)OC(=O)[CH]SC + [H]   359.9
C-C   C#CCC(C)O[C]=O + [CH2]SC     354.5
C-C   C#C[CH2] + C[CH]OC(=O)CSC    327.0
C-S   C#CCC(C)OC(=O)C[S] + [CH3]   315.0
C-S   C#CCC(C)OC([CH2])=O + C[S]   286.1

**C#CCCC(=O)OC(C)CC(=C)C**

bond  radicals formed                    enthalpy of homolysis (kJ/mol)
C-H   [C]#CCCC(=O)OC(C)CC(=C)C + [H]     553.9
C-C   [C]#C + [CH2]CC(=O)OC(C)CC(=C)C    520.3
C-H   [CH]=C(C)CC(C)OC(=O)CCC#C + [H]    469.5
C-H   C#CCCC(=O)OC([CH2])CC(=C)C + [H]   431.1
C-O   C#CCC[C]=O + C=C(C)CC(C)[O]        423.9
C-C   C#CCCC(=O)OC(C)C[C]=C + [CH3]      416.8
C-C   C#CCCC(=O)OC([CH2])C + C=[C]C      416.1
C-H   C#CCCC(=O)O[C](C)CC(=C)C + [H]     412.6
C-H   C#CC[CH]C(=O)OC(C)CC(=C)C + [H]    399.7
C-C   C#CC[CH2] + C=C(C)CC(C)O[C]=O      393.1
C-O   C#CCCC([O])=O + C=C(C)C[CH]C       384.4
C-C   C#CCCC(=O)O[CH]CC(=C)C + [CH3]     378.2
C-H   C#C[CH]CC(=O)OC(C)CC(=C)C + [H]    374.6
C-H   C#CCCC(=O)OC(C)[CH]C(=C)C + [H]    369.9
C-H   C#CCCC(=O)OC(C)CC([CH2])=C + [H]   368.9
C-C   C#CCCC(=O)O[CH]C + [CH2]C(=C)C     318.3
C-C   C#C[CH2] + [CH2]C(=O)OC(C)CC(=C)C  317.1

**C#CCCC(C)OC(C)=O**

bond  radicals formed              enthalpy of homolysis (kJ/mol)
C-H   [C]#CCCC(C)OC(C)=O + [H]     557.8
C-C   [C]#C + [CH2]CC(C)OC(C)=O    525.6
C-H   C#CCCC([CH2])OC(C)=O + [H]   430.7
C-H   C#CC[CH]C(C)OC(C)=O + [H]    422.8
C-O   C#CCCC(C)[O] + C[C]=O        420.7
C-H   C#CCC[C](C)OC(C)=O + [H]     418.0
C-H   C#CCCC(C)OC([CH2])=O + [H]   412.2
C-C   C#CCCC(C)O[C]=O + [CH3]      391.6
C-O   C#CCC[CH]C + CC([O])=O       379.9
C-C   C#CCC[CH]OC(C)=O + [CH3]     378.7
C-C   C#CC[CH2] + C[CH]OC(C)=O     378.0
C-H   C#C[CH]CC(C)OC(C)=O + [H]    375.6
C-C   C#C[CH2] + [CH2]C(C)OC(C)=O  335.3